Geometry and vibrations of CSC[P@](C)c1ccc([C@@H](O)C(=O)Nc2ccccc2)c(C)c1, C18H22NO2PS, computed (gas phase, Å, at the energy minimum):

45
CSC[P@](C)c1ccc([C@@H](O)C(=O)Nc2ccccc2)c(C)c1
C 1.750 -0.838 -1.392
S 2.240 -2.523 -0.978
C 3.625 -2.196 0.142
P 3.319 -2.116 1.973
C 2.514 -3.743 2.206
C 1.904 -0.966 2.011
C 2.191 0.403 2.007
C 1.168 1.337 1.951
C -0.166 0.930 1.932
C -1.244 1.977 1.809
O -0.903 3.140 2.513
C -1.524 2.380 0.346
O -1.784 3.545 0.096
N -1.499 1.368 -0.553
C -1.814 1.398 -1.924
C -1.776 0.178 -2.605
C -2.073 0.124 -3.958
C -2.415 1.284 -4.646
C -2.455 2.492 -3.962
C -2.157 2.565 -2.605
C -0.478 -0.436 1.994
C -1.901 -0.934 2.062
C 0.568 -1.362 2.018
H 1.336 -0.317 -0.532
H 0.996 -0.914 -2.172
H 2.601 -0.285 -1.784
H 4.348 -3.001 -0.010
H 4.112 -1.273 -0.174
H 3.284 -4.511 2.143
H 1.752 -3.943 1.452
H 2.071 -3.793 3.200
H 3.221 0.735 2.040
H 1.388 2.395 1.945
H -2.189 1.572 2.188
H -1.230 3.869 1.966
H -1.156 0.487 -0.202
H -1.521 -0.727 -2.067
H -2.042 -0.826 -4.473
H -2.650 1.244 -5.699
H -2.722 3.399 -4.486
H -2.187 3.503 -2.079
H -1.916 -2.022 2.066
H -2.390 -0.589 2.974
H -2.513 -0.597 1.224
H 0.318 -2.414 2.042

Harmonic vibrations (cm^-1): 17, 20, 38, 47, 55, 66, 80, 85, 110, 124, 146, 152, 160, 182, 196, 207, 211, 248, 255, 262, 282, 294, 306, 333, 368, 380, 390, 415, 416, 466, 501, 508, 526, 536, 572, 579, 607, 623, 625, 634, 685, 704, 706, 731, 740, 756, 767, 775, 804, 833, 846, 850, 880, 887, 899, 903, 920, 924, 963, 973, 987, 990, 992, 1007, 1014, 1016, 1050, 1063, 1106, 1110, 1131, 1160, 1163, 1174, 1200, 1201, 1207, 1226, 1244, 1268, 1273, 1300, 1316, 1323, 1342, 1352, 1357, 1376, 1415, 1416, 1426, 1436, 1469, 1473, 1480, 1487, 1491, 1498, 1501, 1529, 1535, 1582, 1606, 1644, 1648, 1653, 1740, 3004, 3029, 3033, 3040, 3044, 3093, 3102, 3119, 3127, 3128, 3132, 3143, 3162, 3167, 3188, 3188, 3197, 3205, 3211, 3254, 3588, 3688
Zero-point energy: 229.3 kcal/mol
Entropy at 298.15 K (vibrations below 60 cm^-1 counted as 60): 681.5 J/(mol K)
Rotational constants (GHz): 0.313, 0.149, 0.115